Computed conformers (isolated molecules, atoms numbered as in the SMILES, hydrogens last, ±0.1 kcal/mol)

CC(C)(C)c1ccc2nc(C(C)(C)C)[nH]c2c1:

conformer: shape | energy above the lowest (kcal/mol)
1: C1-C2-C5-C6 -180°; N9-C10-C11-C12 -170° | 0.00
2: C1-C2-C5-C6 180°; N9-C10-C11-C12 0° | 0.14

CO/C(Cc1ccc([N+](=O)[O-])cc1)=N/CB(O)O:

1: C1-O2-C3-C4 178°; O2-C3-C4-C5 -101°; C3-C4-C5-C6 -113°; C7-C8-N9-O10 1°; C3-N14-C15-B16 -100° | 0.00
2: C1-O2-C3-C4 178°; O2-C3-C4-C5 -103°; C3-C4-C5-C6 62°; C7-C8-N9-O10 -180°; C3-N14-C15-B16 -99° | 0.01
3: C1-O2-C3-C4 178°; O2-C3-C4-C5 -94°; C3-C4-C5-C6 -125°; C7-C8-N9-O10 -2°; C3-N14-C15-B16 -173°; hydrogen bond O17-H···N14 2.12 Å | 0.07

CO/C(Cc1ccc([N+](=O)[O-])cc1)=N\CB(O)O:

1: C1-O2-C3-C4 -7°; O2-C3-C4-C5 180°; C3-C4-C5-C6 98°; C7-C8-N9-O10 0°; C3-N14-C15-B16 -174°; hydrogen bond O18-H···N14 2.12 Å | 0.00
2: C1-O2-C3-C4 -12°; O2-C3-C4-C5 -71°; C3-C4-C5-C6 -39°; C7-C8-N9-O10 180°; C3-N14-C15-B16 -94° | 0.35
3: C1-O2-C3-C4 -13°; O2-C3-C4-C5 -71°; C3-C4-C5-C6 -39°; C7-C8-N9-O10 179°; C3-N14-C15-B16 -91°; hydrogen bond O18-H···N14 2.30 Å | 2.33

CC(C)C[P@](C)CO[C@H](O)[C@H](CCO)N1CC[C@H]([P@](C)CN)N1:

1: C1-C2-C4-P5 -65°; C2-C4-P5-C6 -73°; C4-P5-C7-O8 176°; P5-C7-O8-C9 179°; C7-O8-C9-O10 -60° | 0.00
2: C1-C2-C4-P5 -66°; C2-C4-P5-C6 -98°; C4-P5-C7-O8 47°; P5-C7-O8-C9 169°; C7-O8-C9-O10 -67°; hydrogen bond O10-H···O14 1.80 Å | 0.30
3: C1-C2-C4-P5 -66°; C2-C4-P5-C6 -76°; C4-P5-C7-O8 172°; P5-C7-O8-C9 111°; C7-O8-C9-O10 -52° | 0.30
4: C1-C2-C4-P5 -174°; C2-C4-P5-C6 -99°; C4-P5-C7-O8 -72°; P5-C7-O8-C9 -177°; C7-O8-C9-O10 -63° | 2.95
5: C1-C2-C4-P5 -169°; C2-C4-P5-C6 22°; C4-P5-C7-O8 -70°; P5-C7-O8-C9 -77°; C7-O8-C9-O10 -70° | 4.84